## Binding of pairs of molecules (computed, isolated molecules, best geometry found, against the relaxed molecules far apart, ±0.004 eV)

pair                                            interaction energy (eV)
CBr (bromomethane) with ClC(Cl)Cl (chloroform)  -0.167
O=C(S)CF with CC#N (acetonitrile)               -0.233
Oc1cnc[nH]1 with CS (methanethiol)              -0.253

10
CBr and ClC(Cl)Cl, interaction energy -0.167 eV
C -0.0805 -1.9085 -0.6068
Br -0.8985 -0.6929 -1.8764
H -0.8053 -2.0983 0.1740
H 0.8031 -1.4221 -0.2127
H 0.1700 -2.8135 -1.1454
Cl 1.7969 1.3378 0.3979
C 0.1060 1.7712 0.6380
Cl -0.0559 3.4818 1.0061
Cl -0.6132 0.7836 1.9075
H -0.4226 1.5608 -0.2822

14
O=C(S)CF and CC#N, interaction energy -0.233 eV
O -0.6361 0.0022 1.2144
C -1.3791 -0.1292 0.2727
S -2.4919 1.1583 -0.1902
C -1.3305 -1.4043 -0.5471
F -2.3607 -1.5033 -1.4585
H -3.0255 0.5126 -1.2318
H -0.3811 -1.4118 -1.0809
H -1.3880 -2.2448 0.1412
C 2.2759 1.0827 0.8975
C 1.9649 0.3599 -0.3290
N 1.7117 -0.2149 -1.2989
H 3.3523 1.1892 0.9995
H 1.8157 2.0665 0.8660
H 1.8722 0.5370 1.7449

16
Oc1cnc[nH]1 and CS, interaction energy -0.253 eV
O 1.5084 0.5039 0.4028
C 0.8100 0.8436 -0.7129
C 1.1455 1.3031 -1.9530
N -0.0055 1.4702 -2.7028
C -0.9892 1.1143 -1.9194
N -0.5464 0.7219 -0.6863
H 2.4325 0.7085 0.2479
H 2.1222 1.5212 -2.3465
H -2.0334 1.1169 -2.1766
H -1.0881 0.3992 0.1054
C -0.4338 -2.0554 1.7559
S -1.5758 -0.7302 2.2280
H 0.3717 -1.6655 1.1413
H -1.0166 -2.7697 1.1810
H -0.0362 -2.5484 2.6370
H -0.6654 0.0663 2.7982